## Computed bond lengths and angles (isolated molecules, atoms numbered as in the SMILES, hydrogens last)

### CC(=O)C/C(=C\c1ccc([N+](=O)[O-])cc1)C1CC1

| bond | length (Å) |
| --- | --- |
| C1-C2 | 1.505 |
| C2=O3 | 1.211 |
| C2-C4 | 1.522 |
| C4-C5 | 1.501 |
| C5=C6 | 1.341 |
| C6-C7 | 1.471 |
| C7:C8 | 1.401 |
| C8:C9 | 1.386 |
| C9:C10 | 1.387 |
| C10-N11 | 1.467 |
| N11=O12 | 1.222 |
| N11-O13 | 1.223 |
| C10:C14 | 1.386 |
| C14:C15 | 1.388 |
| C5-C16 | 1.486 |
| C16-C17 | 1.513 |
| C17-C18 | 1.503 |
| C15:C7 | 1.400 |
| C18-C16 | 1.498 |
| C1-H19 | 1.085 |
| C1-H20 | 1.091 |
| C1-H21 | 1.090 |
| C4-H22 | 1.094 |
| C4-H23 | 1.093 |
| C6-H24 | 1.084 |
| C8-H25 | 1.081 |
| C9-H26 | 1.078 |
| C14-H27 | 1.079 |
| C15-H28 | 1.081 |
| C16-H29 | 1.084 |
| C17-H30 | 1.079 |
| C17-H31 | 1.079 |
| C18-H32 | 1.079 |
| C18-H33 | 1.079 |

| angle | value (degrees) |
| --- | --- |
| C1-C2-O3 | 122.1 |
| C1-C2-C4 | 115.8 |
| O3-C2-C4 | 122.0 |
| C2-C4-C5 | 114.7 |
| C4-C5-C6 | 124.0 |
| C4-C5-C16 | 114.2 |
| C6-C5-C16 | 121.8 |
| C5-C6-C7 | 126.6 |
| C6-C7-C8 | 119.3 |
| C6-C7-C15 | 121.9 |
| C8-C7-C15 | 118.8 |
| C7-C8-C9 | 121.1 |
| C8-C9-C10 | 118.4 |
| C9-C10-N11 | 118.9 |

### F[C@H]1O[C@H]1Br

| bond | length (Å) |
| --- | --- |
| F1-C2 | 1.341 |
| C2-O3 | 1.395 |
| O3-C4 | 1.420 |
| C4-Br5 | 1.899 |
| C4-C2 | 1.453 |
| C2-H6 | 1.081 |
| C4-H7 | 1.080 |

| angle | value (degrees) |
| --- | --- |
| F1-C2-O3 | 115.5 |
| F1-C2-C4 | 119.3 |
| O3-C2-C4 | 59.8 |
| C2-O3-C4 | 62.1 |
| O3-C4-Br5 | 117.5 |
| O3-C4-C2 | 58.1 |
| Br5-C4-C2 | 120.2 |

### F[C@H]1O[C@@H]1Br

| bond | length (Å) |
| --- | --- |
| F1-C2 | 1.344 |
| C2-O3 | 1.396 |
| O3-C4 | 1.418 |
| C4-Br5 | 1.904 |
| C4-C2 | 1.448 |
| C2-H6 | 1.081 |
| C4-H7 | 1.079 |

| angle | value (degrees) |
| --- | --- |
| F1-C2-O3 | 115.0 |
| F1-C2-C4 | 119.3 |
| O3-C2-C4 | 59.8 |
| C2-O3-C4 | 61.9 |
| O3-C4-Br5 | 117.0 |
| O3-C4-C2 | 58.3 |
| Br5-C4-C2 | 120.8 |

### CN(C)[C@H]1CC[C@H]2[C@H](CCC[C@@H]2C(=O)c2cccnc2)C1

| bond | length (Å) |
| --- | --- |
| C1-N2 | 1.455 |
| N2-C3 | 1.456 |
| N2-C4 | 1.468 |
| C4-C5 | 1.527 |
| C5-C6 | 1.525 |
| C6-C7 | 1.525 |
| C7-C8 | 1.532 |
| C8-C9 | 1.528 |
| C9-C10 | 1.523 |
| C10-C11 | 1.526 |
| C11-C12 | 1.530 |
| C12-C13 | 1.517 |
| C13=O14 | 1.215 |
| C13-C15 | 1.501 |
| C15:C16 | 1.394 |
| C16:C17 | 1.384 |
| C17:C18 | 1.392 |
| C18:N19 | 1.334 |
| N19:C20 | 1.335 |
| C8-C21 | 1.529 |
| C21-C4 | 1.530 |
| C12-C7 | 1.546 |
| C20:C15 | 1.395 |
| C1-H22 | 1.088 |
| C1-H23 | 1.102 |
| C1-H24 | 1.086 |
| C3-H25 | 1.088 |
| C3-H26 | 1.102 |
| C3-H27 | 1.086 |
| C4-H28 | 1.107 |
| C5-H29 | 1.094 |
| C5-H30 | 1.089 |
| C6-H31 | 1.093 |
| C6-H32 | 1.092 |
| C7-H33 | 1.095 |
| C8-H34 | 1.096 |
| C9-H35 | 1.092 |
| C9-H36 | 1.093 |
| C10-H37 | 1.090 |
| C10-H38 | 1.091 |
| C11-H39 | 1.090 |
| C11-H40 | 1.093 |
| C12-H41 | 1.095 |
| C16-H42 | 1.080 |
| C17-H43 | 1.080 |
| C18-H44 | 1.082 |
| C20-H45 | 1.082 |
| C21-H46 | 1.090 |
| C21-H47 | 1.094 |

| angle | value (degrees) |
| --- | --- |
| C1-N2-C3 | 108.5 |
| C1-N2-C4 | 111.8 |
| C3-N2-C4 | 111.5 |
| N2-C4-C5 | 111.1 |
| N2-C4-C21 | 110.4 |
| C5-C4-C21 | 109.2 |
| C4-C5-C6 | 112.2 |
| C5-C6-C7 | 111.6 |
| C6-C7-C8 | 110.7 |
| C6-C7-C12 | 111.7 |
| C8-C7-C12 | 111.9 |
| C7-C8-C9 | 111.8 |
| C7-C8-C21 | 110.3 |
| C9-C8-C21 | 112.8 |